Conformers (computed, gas phase, atoms numbered as in the SMILES, hydrogens last, ±0.1 kcal/mol)

O=C1OC[C@H]([C@H]2CO2)[C@@H]1Oc1ccccc1:

conformer	shape	energy above the lowest (kcal/mol)
1	C4-C5-C6-C7 -24°; C5-C9-O10-C11 154°; C9-O10-C11-C12 -158°	0.00
2	C4-C5-C6-C7 -24°; C5-C9-O10-C11 79°; C9-O10-C11-C12 178°	0.29
3	C4-C5-C6-C7 95°; C5-C9-O10-C11 162°; C9-O10-C11-C12 -162°	0.44
4	C4-C5-C6-C7 -35°; C5-C9-O10-C11 161°; C9-O10-C11-C12 19°	1.24

O=C1OC[C@H]([C@@H]2CO2)[C@H]1Oc1ccccc1:

conformer	shape	energy above the lowest (kcal/mol)
1	C4-C5-C6-C7 22°; C5-C9-O10-C11 -153°; C9-O10-C11-C12 -24°	0.00
2	C4-C5-C6-C7 147°; C5-C9-O10-C11 -153°; C9-O10-C11-C12 -24°	0.16
3	C4-C5-C6-C7 150°; C5-C9-O10-C11 -152°; C9-O10-C11-C12 -28°	0.17
4	C4-C5-C6-C7 -91°; C5-C9-O10-C11 -80°; C9-O10-C11-C12 0°	0.45
5	C4-C5-C6-C7 -92°; C5-C9-O10-C11 -163°; C9-O10-C11-C12 165°	0.74

O=C1OC[C@H]([C@@H]2CO2)[C@@H]1Oc1ccccc1:

conformer	shape	energy above the lowest (kcal/mol)
1	C4-C5-C6-C7 147°; C5-C9-O10-C11 74°; C9-O10-C11-C12 -175°	0.00
2	C4-C5-C6-C7 147°; C5-C9-O10-C11 164°; C9-O10-C11-C12 -166°	0.13
3	C4-C5-C6-C7 149°; C5-C9-O10-C11 161°; C9-O10-C11-C12 -161°	0.13
4	C4-C5-C6-C7 144°; C5-C9-O10-C11 152°; C9-O10-C11-C12 -155°	0.33